## Geometry, computed (gas phase, Å, at the energy minimum)

### O=C(O)[C@H]1C[C@H](C(F)(F)F)CCN1, C7H10F3NO2

Rotational constants (GHz): 1.436, 0.511, 0.444

23
C7H10F3NO2
C 0.7899 -0.1490 -0.9448
C 0.5875 -1.3911 -0.0838
O -1.1062 -2.1598 -1.6243
C 0.0191 2.1841 -1.3905
H 0.7976 1.6293 1.1741
H -0.6342 -2.7425 1.2504
O -1.1441 -2.9698 0.4506
F -0.0400 1.9509 -2.7050
C -0.1819 1.2229 0.9113
H -0.9319 1.9662 1.1803
H 1.4169 -0.9418 1.7260
H -1.4429 -0.4189 1.4809
N 0.4986 -1.1475 1.3564
C -0.4305 -0.0627 1.6889
H 0.7037 -0.4253 -1.9932
C -0.2251 0.9316 -0.5863
H -0.3679 0.1140 2.7609
F 1.2259 2.7154 -1.1392
C -0.6469 -2.1911 -0.5170
H 1.4283 -2.0704 -0.2437
F -0.8878 3.1302 -1.1146
H -1.2258 0.5918 -0.8664
H 1.7975 0.2337 -0.7712

### CCc1ccc([C@H]2CO2)cc1, C10H12O

Rotational constants (GHz): 3.504, 0.542, 0.505

23
C10H12O
C -1.6670 0.4006 -2.2269
H -0.3238 2.1859 -0.6766
O 2.1986 0.3721 3.1021
H -1.3721 1.3201 -2.7341
C -0.4381 -1.1882 -0.7052
H -3.4212 -0.3892 -1.2332
C -0.7096 0.1200 -1.1019
H -3.1872 1.3396 -1.0026
H 1.1648 1.7251 1.2451
C 0.4009 -1.4477 0.3719
C 3.2553 -0.0995 2.2660
C 0.7249 0.9103 0.6866
H 1.7711 -1.6552 2.6788
H 3.5523 0.5840 1.4800
H -3.7915 0.7320 -2.5474
H -1.6071 -0.4030 -2.9622
H 0.5986 -2.4704 0.6675
H -0.8891 -2.0120 -1.2439
C 1.9172 -0.6953 2.1958
C -0.1183 1.1626 -0.3877
C 0.9947 -0.4010 1.0719
C -3.1048 0.5294 -1.7265
H 4.0515 -0.6202 2.7825

### C/C(=C\N(C)C)CO, C6H13NO

Rotational constants (GHz): 3.792, 1.055, 0.968

21
C6H13NO
N 0.2390 1.3693 -0.1141
H -2.0548 -1.2777 1.6056
H 1.0943 0.5858 1.6345
H 0.7325 -2.9999 -0.1965
H -1.9938 -2.4811 -0.5510
H 2.2764 1.0433 0.3957
H -0.3304 2.4249 -1.8220
C -0.9551 -2.1792 -0.6866
C 0.5105 2.3643 -1.1350
H -1.1742 0.2531 1.7624
H 1.4270 2.2913 1.3296
H 0.6392 3.3377 -0.6657
C 1.3185 1.3140 0.8614
H 0.0856 -0.0085 -1.7236
C -1.0919 -0.7881 1.4555
H 1.4197 2.1359 -1.7102
O -0.1908 -3.2575 -0.1479
C -0.1140 0.1194 -0.6608
C -0.6907 -0.8852 0.0156
H -0.3792 -1.2902 2.1116
H -0.7676 -2.0718 -1.7585

### CC(=O)[C@H]1CCC[C@@H](C(=O)Cn2cncn2)O1, C11H15N3O3

Rotational constants (GHz): 0.657, 0.400, 0.341

32
C11H15N3O3
C 0.3028 1.8712 0.1433
O -1.4201 0.1165 2.4703
H -1.2860 -2.6540 0.0778
N 2.2765 -1.7157 1.4097
H 1.0542 1.3616 0.7524
H -0.4544 -3.7340 -1.0777
H -2.2832 3.1182 1.8760
C 0.6830 1.7877 -1.3308
C -0.4850 -2.7341 -0.6548
H 0.1794 -1.5508 1.8555
C -1.6563 2.4861 2.5034
H 0.8222 0.2520 -2.8641
H 1.6721 2.2154 -1.4899
O -0.9986 -2.1332 -2.9072
H -0.0239 2.3764 -1.9225
C 0.6519 0.3366 -1.7910
N 1.9400 -2.7029 -0.5994
N 0.7603 -2.4584 0.0213
H 3.8733 -2.2955 0.0953
H 0.2481 2.9100 0.4695
C -1.0458 1.1880 0.3699
C 0.9802 -1.8672 1.2082
O -1.0376 -0.1415 -0.0921
C -1.3927 1.1541 1.8506
H -0.7100 3.0065 2.6552
C 2.8144 -2.2427 0.2775
C -0.7518 -1.7501 -1.7902
H -2.1266 2.3249 3.4680
H -1.4797 0.2177 -2.0802
H -1.8284 1.7575 -0.1543
H 1.4327 -0.2331 -1.2836
C -0.7109 -0.2671 -1.4659

### CC(=O)OCC(=S)OC[N+](=O)[O-], C5H7NO5S

Rotational constants (GHz): 2.266, 0.391, 0.382

19
C5H7NO5S
O 0.2159 0.1140 -1.9004
H 0.9919 1.6164 -0.8099
O -0.6866 2.6276 2.3064
N -0.6255 1.7384 3.1293
C 0.2454 0.5361 2.8428
C -0.5379 -1.5922 -3.3242
H 1.0495 0.5727 3.5680
S -1.4856 -0.2576 0.5755
C 0.0324 0.2810 0.5179
C 0.8549 0.5405 -0.7187
C 0.2602 -1.2262 -2.1147
H -0.3987 -0.3278 2.9727
H 1.8235 0.0581 -0.5955
O 0.8650 -1.9807 -1.4021
H -1.5892 -1.4014 -3.1160
O 0.8075 0.6126 1.5786
H -0.2469 -0.9701 -4.1669
H -0.3893 -2.6410 -3.5526
O -1.1866 1.6998 4.2096

### CC(=O)N1CCO[C@H](C(C)(C)C)C1, C10H19NO2

Rotational constants (GHz): 1.400, 0.506, 0.418

32
C10H19NO2
H 1.4144 -1.9304 -1.3990
O -1.2123 -1.1627 0.5589
C 0.3698 -2.0743 -1.6759
C -1.8200 -1.0067 -2.1973
C -1.4999 -0.6616 1.8534
C 0.2844 0.2682 -2.5502
N 0.5366 0.6288 1.7830
H -0.2196 1.2357 -2.5031
H 2.1660 3.5213 2.0632
H 0.2625 -0.0682 -3.5868
O 0.8204 2.0555 3.5137
H 1.2767 0.9587 -0.1375
C -0.5359 -0.2011 -0.2367
H 0.3519 -2.4982 -2.6805
C 1.0320 1.7692 2.3452
H -0.4390 0.1724 3.5455
H 1.4414 -0.7015 0.4519
C 1.8529 2.6781 1.4581
H -0.0734 -2.7948 -0.9908
C -0.4106 -0.7606 -1.6590
C -0.2282 -0.3024 2.5914
H -1.1524 0.7105 -0.2809
H -2.1414 0.2234 1.7723
H -2.0421 -1.4475 2.3751
H -2.4008 -0.0824 -2.1981
H -2.3461 -1.7400 -1.5904
H 2.7329 2.1668 1.0698
H -1.7688 -1.3742 -3.2227
H 1.3295 0.4105 -2.2748
H 0.3619 -1.2079 2.7632
C 0.7859 0.1746 0.4278
H 1.2712 3.0406 0.6114